# Heats of reaction (calculated, gas phase, 298.15 K, machine-learned potential, ±0.5 kcal/mol)

reaction                                  type                               heat of reaction (kcal/mol)  Gibbs energy of reaction (kcal/mol)
OCN1CCC(Cl)C1 -> O=CN1CCC(Cl)C1 + [H][H]  loss of hydrogen from the alcohol  0.7                          -7.5
OCN1CCC(Cl)C1 -> OCN1C=CCC1 + Cl          loss of hydrogen chloride          11.1                         0.8